Conformers (calculated, isolated molecules, atoms numbered as in the SMILES, hydrogens last, from a machine-learned potential, ±0.4 kJ/mol)

**C[C@H](C=O)O[N+](=O)[O-]**

conformer,shape,energy above the lowest (kJ/mol)
1,C1-C2-C3-O4 75°; C1-C2-O5-N6 -175°; C2-O5-N6-O7 178°,0.0
2,C1-C2-C3-O4 -111°; C1-C2-O5-N6 -173°; C2-O5-N6-O7 8°,1.9
3,C1-C2-C3-O4 31°; C1-C2-O5-N6 71°; C2-O5-N6-O7 -171°,4.3
4,C1-C2-C3-O4 -125°; C1-C2-O5-N6 -81°; C2-O5-N6-O7 176°,12.5
5,C1-C2-C3-O4 -146°; C1-C2-O5-N6 72°; C2-O5-N6-O7 176°,12.6

**O=C(N[C@H]1CCC[C@H]2COC[C@]21OC(F)(F)F)c1ccnnc1**

conformer,shape,energy above the lowest (kJ/mol)
1,O1-C2-N3-C4 -6°; C2-N3-C4-C5 77°; C11-C12-O13-C14 36°; C12-O13-C14-F15 40°; O1-C2-C18-C19 175°; N3 on C4 axial; C9 on C8 axial; C11 on C12 equatorial; O13 on C12 axial; hydrogen bond N3-H···O10 1.93 Å,0.0
2,O1-C2-N3-C4 -2°; C2-N3-C4-C5 133°; C11-C12-O13-C14 -156°; C12-O13-C14-F15 -37°; O1-C2-C18-C19 154°; N3 on C4 equatorial; C9 on C8 equatorial; C11 on C12 axial; O13 on C12 equatorial,1.8
3,O1-C2-N3-C4 -4°; C2-N3-C4-C5 137°; C11-C12-O13-C14 -156°; C12-O13-C14-F15 -37°; O1-C2-C18-C19 -150°; N3 on C4 equatorial; C9 on C8 equatorial; C11 on C12 axial; O13 on C12 equatorial,2.3
4,O1-C2-N3-C4 1°; C2-N3-C4-C5 85°; C11-C12-O13-C14 80°; C12-O13-C14-F15 -168°; O1-C2-C18-C19 -20°; N3 on C4 equatorial; C9 on C8 equatorial; C11 on C12 axial; O13 on C12 equatorial,2.6
5,O1-C2-N3-C4 1°; C2-N3-C4-C5 -56°; C11-C12-O13-C14 77°; C12-O13-C14-F15 80°; O1-C2-C18-C19 153°; N3 on C4 equatorial; C9 on C8 equatorial; C11 on C12 axial; O13 on C12 equatorial,8.3

**O=C(N[C@H]1CCC[C@H]2COC[C@@]21OC(F)(F)F)c1ccnnc1**

conformer,shape,energy above the lowest (kJ/mol)
1,O1-C2-N3-C4 -6°; C2-N3-C4-C5 155°; C11-C12-O13-C14 -25°; C12-O13-C14-F15 -171°; O1-C2-C18-C19 -155°; N3 on C4 equatorial; C9 on C8 equatorial; C11 on C12 equatorial; O13 on C12 axial,0.0
2,O1-C2-N3-C4 -3°; C2-N3-C4-C5 151°; C11-C12-O13-C14 -73°; C12-O13-C14-F15 36°; O1-C2-C18-C19 154°; N3 on C4 equatorial; C9 on C8 equatorial; C11 on C12 equatorial; O13 on C12 axial,0.2
3,O1-C2-N3-C4 2°; C2-N3-C4-C5 -39°; C11-C12-O13-C14 -25°; C12-O13-C14-F15 -170°; O1-C2-C18-C19 21°; N3 on C4 equatorial; C9 on C8 equatorial; C11 on C12 equatorial; O13 on C12 axial,23.1
4,O1-C2-N3-C4 -151°; C2-N3-C4-C5 75°; C11-C12-O13-C14 -20°; C12-O13-C14-F15 66°; O1-C2-C18-C19 -125°; N3 on C4 equatorial; C9 on C8 equatorial; C11 on C12 equatorial; O13 on C12 axial,24.7
5,O1-C2-N3-C4 -5°; C2-N3-C4-C5 154°; C11-C12-O13-C14 -19°; C12-O13-C14-F15 -55°; O1-C2-C18-C19 150°,25.3

**O=C(N[C@H]1CCC[C@@H]2COC[C@]21OC(F)(F)F)c1ccnnc1**

conformer,shape,energy above the lowest (kJ/mol)
1,O1-C2-N3-C4 8°; C2-N3-C4-C5 147°; C11-C12-O13-C14 45°; C12-O13-C14-F15 161°; O1-C2-C18-C19 -16°; N3 on C4 axial; C9 on C8 equatorial; C11 on C12 equatorial; O13 on C12 axial,0.0
2,O1-C2-N3-C4 7°; C2-N3-C4-C5 145°; C11-C12-O13-C14 45°; C12-O13-C14-F15 161°; O1-C2-C18-C19 153°; N3 on C4 axial; C9 on C8 equatorial; C11 on C12 equatorial; O13 on C12 axial,3.7
3,O1-C2-N3-C4 6°; C2-N3-C4-C5 146°; C11-C12-O13-C14 78°; C12-O13-C14-F15 -154°; O1-C2-C18-C19 -18°; N3 on C4 axial; C9 on C8 equatorial; C11 on C12 equatorial; O13 on C12 axial,4.3
4,O1-C2-N3-C4 7°; C2-N3-C4-C5 146°; C11-C12-O13-C14 78°; C12-O13-C14-F15 -155°; O1-C2-C18-C19 156°; N3 on C4 axial; C9 on C8 equatorial; C11 on C12 equatorial; O13 on C12 axial,8.0

**O=C(N[C@H]1CCC[C@@H]2COC[C@@]21OC(F)(F)F)c1ccnnc1**

conformer,shape,energy above the lowest (kJ/mol)
1,O1-C2-N3-C4 -8°; C2-N3-C4-C5 79°; C11-C12-O13-C14 -48°; C12-O13-C14-F15 82°; O1-C2-C18-C19 20°; N3 on C4 axial; C9 on C8 equatorial; C11 on C12 axial; O13 on C12 equatorial,0.0
2,O1-C2-N3-C4 -7°; C2-N3-C4-C5 77°; C11-C12-O13-C14 -47°; C12-O13-C14-F15 -40°; O1-C2-C18-C19 -156°; N3 on C4 axial; C9 on C8 equatorial; C11 on C12 axial; O13 on C12 equatorial,3.0
3,O1-C2-N3-C4 -4°; C2-N3-C4-C5 144°; C11-C12-O13-C14 46°; C12-O13-C14-F15 55°; O1-C2-C18-C19 19°,8.8
4,O1-C2-N3-C4 -5°; C2-N3-C4-C5 140°; C11-C12-O13-C14 46°; C12-O13-C14-F15 56°; O1-C2-C18-C19 -17°,9.6

**C#C[C@H]1O[C@H]1NC(C)=O**

conformer,shape,energy above the lowest (kJ/mol)
1,O4-C5-N6-C7 -116°; C5-N6-C7-C8 176°,0.0
2,O4-C5-N6-C7 -116°; C5-N6-C7-C8 178°,0.1
3,O4-C5-N6-C7 -90°; C5-N6-C7-C8 -11°,6.5
4,O4-C5-N6-C7 154°; C5-N6-C7-C8 11°,18.4